Relaxed molecules: calculated positions (Å); atoms in the order of the SMILES, hydrogens last

27
C12H11F3O
F 4.241 -1.163 -0.846
C 3.154 -0.385 -0.819
F 3.567 0.865 -0.552
F 2.644 -0.366 -2.053
C 2.168 -0.843 0.198
C 2.268 -1.949 0.933
C 1.096 -2.107 1.856
C 0.412 -0.731 1.790
C 0.898 -0.087 0.483
O 0.017 -0.328 -0.611
C -1.084 0.471 -0.720
C -1.477 1.408 0.231
C -2.625 2.170 0.007
C -3.377 2.003 -1.146
C -2.973 1.060 -2.091
C -1.836 0.298 -1.883
H 3.082 -2.655 0.865
H 1.400 -2.371 2.867
H 0.446 -2.908 1.498
H -0.674 -0.788 1.817
H 0.742 -0.118 2.629
H 1.066 0.988 0.571
H -0.918 1.554 1.143
H -2.925 2.896 0.749
H -4.263 2.597 -1.311
H -3.546 0.922 -2.997
H -1.505 -0.432 -2.606

SMILES: FC(F)(F)C1=CCC[C@@H]1Oc1ccccc1

29
C11H17F
C -2.430 0.227 -3.017
C -1.243 0.000 -2.459
C -0.242 1.066 -2.151
F -0.657 2.275 -2.705
C -0.039 1.296 -0.663
C 0.485 0.077 0.101
C 1.817 -0.353 -0.434
C 2.090 -1.563 -0.920
C 0.587 0.406 1.591
C -0.790 0.499 2.299
C -0.598 -0.948 2.804
C 0.908 -0.821 2.479
H -2.732 1.225 -3.297
H -3.114 -0.586 -3.209
H -0.944 -1.006 -2.195
H 0.711 0.817 -2.625
H 0.668 2.122 -0.545
H -0.994 1.620 -0.243
H -0.221 -0.753 -0.015
H 2.604 0.396 -0.403
H 1.328 -2.333 -0.963
H 3.074 -1.819 -1.284
H 1.245 1.268 1.719
H -0.774 1.219 3.116
H -1.658 0.701 1.672
H -0.870 -1.154 3.836
H -1.093 -1.672 2.162
H 1.395 -1.662 1.990
H 1.487 -0.540 3.357

SMILES: C=C[C@@H](F)C[C@@H](C=C)C1CCC1

27
C10H10F3NO3
C -4.416 -0.658 -0.499
O -3.528 -1.174 0.474
C -2.199 -1.050 0.221
C -1.666 -0.458 -0.921
C -0.282 -0.389 -1.075
C 0.579 -0.903 -0.115
C 2.069 -0.784 -0.263
C 2.599 0.503 0.347
N 4.098 0.384 0.396
O 4.681 1.200 -0.260
O 2.166 1.591 -0.437
C 1.890 2.726 0.231
F 2.884 3.098 1.040
F 1.677 3.682 -0.651
F 0.801 2.603 0.994
C 0.026 -1.495 1.024
C -1.346 -1.571 1.195
H -4.278 0.416 -0.628
H -5.415 -0.854 -0.126
H -4.282 -1.159 -1.460
H -2.304 -0.050 -1.688
H 0.125 0.080 -1.961
H 2.574 -1.614 0.232
H 2.363 -0.796 -1.313
H 2.286 0.607 1.387
H 0.677 -1.908 1.783
H -1.778 -2.032 2.070

SMILES: COc1ccc(C[C@@H](N=O)OC(F)(F)F)cc1

12
C2H6FNOSi
O -1.162 1.230 -2.434
N -0.189 0.433 -1.822
C -0.594 -0.041 -0.719
F -1.818 0.212 -0.248
C 0.243 -0.888 0.159
Si 0.748 -0.029 1.762
H -0.715 1.499 -3.240
H 1.138 -1.171 -0.391
H -0.309 -1.797 0.405
H -0.446 0.398 2.510
H 1.582 1.142 1.445
H 1.521 -0.989 2.572

SMILES: O/N=C(\F)C[SiH3]

34
C14H16O3S
C -1.069 1.198 -6.593
O -1.475 1.472 -5.266
C -0.730 0.929 -4.270
C -1.148 1.227 -2.969
C -0.459 0.728 -1.885
C 0.675 -0.086 -2.058
C 1.440 -0.635 -0.945
C 1.154 -0.522 0.368
C 2.000 -1.100 1.381
C 1.800 -1.058 2.720
C 0.670 -0.426 3.360
C 0.501 -0.376 4.689
S -0.872 0.468 5.364
C -1.845 -0.824 6.077
O -0.402 1.294 6.438
O -1.628 1.041 4.288
C 1.075 -0.369 -3.362
C 0.388 0.126 -4.469
H -1.777 1.712 -7.233
H -0.063 1.577 -6.783
H -1.100 0.127 -6.802
H -2.016 1.857 -2.838
H -0.799 0.980 -0.891
H 2.332 -1.190 -1.222
H 0.269 0.017 0.680
H 2.885 -1.614 1.022
H 2.530 -1.528 3.366
H -0.092 0.044 2.751
H 1.200 -0.785 5.407
H -1.253 -1.342 6.826
H -2.172 -1.498 5.290
H -2.697 -0.333 6.543
H 1.946 -0.992 -3.523
H 0.734 -0.118 -5.461

SMILES: COc1ccc(/C=C/C=C\C=C\S(C)(=O)=O)cc1

23
C8H12ClNSi
Si 2.084 2.496 1.127
C 1.472 0.919 0.325
C 0.881 -0.064 1.336
C 0.379 -1.340 0.671
Cl -0.204 -2.473 1.942
C -0.713 -1.093 -0.330
C -0.512 -1.354 -1.678
C -1.527 -1.059 -2.584
N -2.700 -0.533 -2.235
C -2.887 -0.292 -0.932
C -1.940 -0.551 0.047
H 0.971 3.148 1.844
H 3.152 2.186 2.102
H 2.615 3.422 0.108
H 0.723 1.182 -0.426
H 2.300 0.451 -0.216
H 0.049 0.396 1.875
H 1.626 -0.343 2.082
H 1.206 -1.855 0.185
H 0.419 -1.780 -2.027
H -1.387 -1.255 -3.639
H -3.846 0.132 -0.661
H -2.161 -0.346 1.085

SMILES: [SiH3]CC[C@@H](Cl)c1ccncc1

11
C5H2BrN3
N -3.694 0.429 0.421
C -2.552 0.316 0.286
C -1.121 0.179 0.113
N -0.478 1.245 -0.350
C 0.841 1.091 -0.503
C 1.496 -0.090 -0.200
C 0.697 -1.124 0.276
Br 1.475 -2.775 0.722
N -0.607 -1.012 0.439
H 1.383 1.947 -0.880
H 2.561 -0.206 -0.325

SMILES: N#Cc1nccc(Br)n1

19
C6H10N2O
C 2.416 1.981 -1.605
C 2.574 0.483 -1.582
O 3.493 -0.070 -2.157
C 1.584 -0.334 -0.844
C 0.536 0.163 -0.173
C -0.403 -0.690 0.542
N -1.388 -0.191 1.178
C -2.277 -1.133 1.853
N -3.655 -0.997 1.448
H 1.466 2.256 -2.060
H 2.425 2.381 -0.592
H 3.233 2.410 -2.176
H 1.768 -1.403 -0.876
H 0.338 1.227 -0.130
H -0.221 -1.770 0.507
H -2.212 -0.926 2.921
H -1.963 -2.167 1.683
H -3.742 -1.168 0.455
H -3.970 -0.050 1.610

SMILES: CC(=O)/C=C/C=N/CN